Calculated reaction thermochemistry (gas phase, 298.15 K, ±1.7 to 4 kJ/mol)

| reaction | heat of reaction (kJ/mol) |
| --- | --- |
| C#CCCCCC(=O)O + [H][H] -> C=CCCCCC(=O)O | -165 |
| C#CCCCCC(=O)O + C -> C#CCCC + CCC(=O)O | 12 |
| C#CCCCCC(=O)O + CN -> C#CCCCCC(=O)NC + O | -26 |
| C#CCCCCC(=O)O + CO -> C#CCCCCC(=O)OC + O | -20 |
| C#CCCCCC=C + Cl -> C#CCCCCCCCl | -62 |
| C#CCCCCC=C + C=CC=C -> C#CCCCCC1CC=CCC1 | -164 |
| C#CCCCCC=C + [H][H] -> C#CCCCCCC | -124 |
| C#CCCCCC=C + C -> C#CCC + C=CCCC | 13 |
| C#CCCCCCO + ClCl -> C#CCCCC(Cl)CO + Cl | -137 |
| C#CCCCCCO + ClCl -> C#CCC(Cl)CCCO + Cl | -131 |
| C#CCCCCCO + C -> C#CCCCC + CCO | 11 |
| C#CCCCCCO + [H][H] -> C=CCCCCCO | -165 |
| C#CCCCCc1ccccc1 + O[N+](=O)[O-] -> C#CCCCCc1ccc([N+](=O)[O-])cc1 + O | -130 |
| C#CCCCCc1ccccc1 + C -> C#CC + CCCCc1ccccc1 | 10 |
| C#CCCCCc1ccccc1 + C -> C#CCCC + CCc1ccccc1 | 13 |
| C#CCCCCc1ccccc1 + ClCl -> C#CCCCCc1ccccc1Cl + Cl | -126 |
| C#CCCCCl + O -> C#CCCCO + Cl | 27 |
| C#CCCCCl -> C#CCC=C + Cl | 66 |
| C#CCCCCl + ClCl -> C#CC(Cl)CCCl + Cl | -111 |
| C#CCCCCl + C -> C#CCCC + CCl | 21 |
| C#CCCCF + ClCl -> C#CCC(Cl)CF + Cl | -120 |
| C#CCCCF + C -> C#C + CCCCF | 31 |
| C#CCCCF + ClCl -> C#CCCC(F)Cl + Cl | -131 |
| C#CCCCF + C -> C#CC + CCCF | 10 |
| C#CCCCN(C)C + C -> C#CCCC + CN(C)C | 17 |
| C#CCCCN(C)C + [H][H] -> C=CCCCN(C)C | -166 |
| C#CCCCN(C)C + ClCl -> C#CCC(Cl)CN(C)C + Cl | -126 |
| C#CCCCN(C)C + C -> C#C + CCCCN(C)C | 33 |
| C#CCCCOC + C -> C#CCCC + COC | 26 |
| C#CCCCOC + C -> C#CCC + CCOC | 14 |
| C#CCCCOC + [H][H] -> C=CCCCOC | -165 |
| C#CCCCOC + ClCl -> C#CC(Cl)CCOC + Cl | -114 |
| C#CCCCOc1ccccc1 + ClCl -> C#CCCCOc1ccccc1Cl + Cl | -118 |
| C#CCCCOc1ccccc1 + O[N+](=O)[O-] -> C#CCCCOc1cccc([N+](=O)[O-])c1 + O | -128 |
| C#CCCCOc1ccccc1 + C -> C#CCCC + COc1ccccc1 | 26 |
| C#CCCCOc1ccccc1 + O[N+](=O)[O-] -> C#CCCCOc1ccc([N+](=O)[O-])cc1 + O | -133 |
| C#CCCCS(C)=O + [H][H] -> C=CCCCS(C)=O | -166 |
| C#CCCCS(C)=O + C -> C#CC + CCCS(C)=O | 11 |
| C#CCCCS(C)=O + C -> C#C + CCCCS(C)=O | 32 |
| C#CCCCS(C)=O + ClCl -> C#CCCCS(=O)CCl + Cl | -104 |
| C#CCCCc1ccc(C)cc1 + C -> C#CCCC + Cc1ccc(C)cc1 | 16 |
| C#CCCCc1ccc(C)cc1 + ClCl -> C#CCCCc1ccc(C)c(Cl)c1 + Cl | -128 |
| C#CCCCc1ccc(C)cc1 + O[N+](=O)[O-] -> C#CCCCc1ccc(C)c([N+](=O)[O-])c1 + O | -123 |
| C#CCCCc1ccc(C)cc1 + ClCl -> C#CCCC(Cl)c1ccc(C)cc1 + Cl | -126 |
| C#CCCF + [H][H] -> C=CCCF | -168 |
| C#CCCF + ClCl -> C#CCC(F)Cl + Cl | -126 |
| C#CCCF + ClCl -> C#CC(Cl)CF + Cl | -104 |
| C#CCCF + C -> C#C + CCCF | 26 |